Computed geometry of CCc1cnccc1SC, C8H11NS (isolated molecules, Å, at the energy minimum):

21
C8H11NS
C 2.1024 -0.3143 1.7456
C 0.8325 -1.1275 1.4924
C 0.3073 -0.9367 0.0981
C 0.6409 -1.8404 -0.9053
N 0.2708 -1.7496 -2.1853
C -0.4852 -0.7000 -2.5043
C -0.8961 0.2666 -1.5951
C -0.4970 0.1559 -0.2647
S -0.9498 1.2969 0.9891
C -2.0006 2.4540 0.1057
H 2.4541 -0.4518 2.7672
H 2.8938 -0.6271 1.0656
H 1.9221 0.7481 1.5875
H 0.0645 -0.8509 2.2176
H 1.0413 -2.1870 1.6450
H 1.2495 -2.7007 -0.6485
H -0.7860 -0.6227 -3.5414
H -1.5159 1.0808 -1.9371
H -2.3195 3.1785 0.8511
H -1.4523 2.9699 -0.6786
H -2.8767 1.9581 -0.3048

Rotational constants (GHz): 1.409, 1.109, 0.658